## Bond lengths and angles (computed, isolated molecules, atoms numbered as in the SMILES, hydrogens last)

### CN(C[SiH3])C(=O)CCN

{"bond": "C1-N2", "length_angstrom": 1.446}
{"bond": "N2-C3", "length_angstrom": 1.461}
{"bond": "C3-Si4", "length_angstrom": 1.885}
{"bond": "N2-C5", "length_angstrom": 1.358}
{"bond": "C5=O6", "length_angstrom": 1.227}
{"bond": "C5-C7", "length_angstrom": 1.518}
{"bond": "C7-C8", "length_angstrom": 1.518}
{"bond": "C8-N9", "length_angstrom": 1.460}

{"angle": "C1-N2-C3", "value_degrees": 116.5}
{"angle": "C1-N2-C5", "value_degrees": 125.3}
{"angle": "C3-N2-C5", "value_degrees": 118.1}
{"angle": "N2-C3-Si4", "value_degrees": 111.0}
{"angle": "N2-C5-O6", "value_degrees": 120.8}
{"angle": "N2-C5-C7", "value_degrees": 117.8}
{"angle": "O6-C5-C7", "value_degrees": 121.4}
{"angle": "C5-C7-C8", "value_degrees": 111.4}
{"angle": "C7-C8-N9", "value_degrees": 110.0}

### CN(C[SiH3])C(=O)C[S@@](C)=O

{"bond": "C1-N2", "length_angstrom": 1.451}
{"bond": "N2-C3", "length_angstrom": 1.462}
{"bond": "C3-Si4", "length_angstrom": 1.889}
{"bond": "N2-C5", "length_angstrom": 1.350}
{"bond": "C5=O6", "length_angstrom": 1.229}
{"bond": "C5-C7", "length_angstrom": 1.512}
{"bond": "C7-S8", "length_angstrom": 1.824}
{"bond": "S8-C9", "length_angstrom": 1.792}
{"bond": "S8=O10", "length_angstrom": 1.484}

{"angle": "C1-N2-C3", "value_degrees": 115.9}
{"angle": "C1-N2-C5", "value_degrees": 126.8}
{"angle": "C3-N2-C5", "value_degrees": 117.2}
{"angle": "N2-C3-Si4", "value_degrees": 111.3}
{"angle": "N2-C5-O6", "value_degrees": 121.9}
{"angle": "N2-C5-C7", "value_degrees": 119.0}
{"angle": "O6-C5-C7", "value_degrees": 119.1}
{"angle": "C5-C7-S8", "value_degrees": 112.6}
{"angle": "C7-S8-C9", "value_degrees": 98.0}
{"angle": "C7-S8-O10", "value_degrees": 107.1}
{"angle": "C9-S8-O10", "value_degrees": 106.9}

### CN(C[Si](C)(C)C)C(=O)CC1CCC1

{"bond": "C1-N2", "length_angstrom": 1.445}
{"bond": "N2-C3", "length_angstrom": 1.463}
{"bond": "C3-Si4", "length_angstrom": 1.907}
{"bond": "Si4-C5", "length_angstrom": 1.868}
{"bond": "Si4-C6", "length_angstrom": 1.861}
{"bond": "Si4-C7", "length_angstrom": 1.875}
{"bond": "N2-C8", "length_angstrom": 1.352}
{"bond": "C8=O9", "length_angstrom": 1.229}
{"bond": "C8-C10", "length_angstrom": 1.519}
{"bond": "C10-C11", "length_angstrom": 1.511}
{"bond": "C11-C12", "length_angstrom": 1.545}
{"bond": "C12-C13", "length_angstrom": 1.545}
{"bond": "C13-C14", "length_angstrom": 1.545}
{"bond": "C14-C11", "length_angstrom": 1.543}

{"angle": "C1-N2-C3", "value_degrees": 117.3}
{"angle": "C1-N2-C8", "value_degrees": 125.4}
{"angle": "C3-N2-C8", "value_degrees": 117.2}
{"angle": "N2-C3-Si4", "value_degrees": 114.7}
{"angle": "C3-Si4-C5", "value_degrees": 109.5}
{"angle": "C3-Si4-C6", "value_degrees": 111.3}
{"angle": "C3-Si4-C7", "value_degrees": 106.5}
{"angle": "C5-Si4-C6", "value_degrees": 111.7}
{"angle": "C5-Si4-C7", "value_degrees": 108.9}
{"angle": "C6-Si4-C7", "value_degrees": 108.8}
{"angle": "N2-C8-O9", "value_degrees": 120.1}
{"angle": "N2-C8-C10", "value_degrees": 118.6}
{"angle": "O9-C8-C10", "value_degrees": 121.3}
{"angle": "C8-C10-C11", "value_degrees": 111.6}